Bond strengths, calculated (isolated molecules, 298.15 K, ±1.9 kJ/mol):

C=CCc1ccncn1

bond,radicals formed,bond dissociation enthalpy (kJ/mol)
C-C,[CH]=C (vinyl radical) + [CH2]c1ccncn1,377.6
C-C,[CH2]C=C (allyl radical) + [c]1ccncn1,353.8
C-H,[CH]=CCc1ccncn1 + [H] (hydrogen atom),465.6
C-H,C=[C]Cc1ccncn1 + [H] (hydrogen atom),451.9
C-H,C=C[CH]c1ccncn1 + [H] (hydrogen atom),326.7
C-H,C=CCc1[c]cncn1 + [H] (hydrogen atom),477.5
C-H,C=CCc1c[c]ncn1 + [H] (hydrogen atom),447.4
C-H,C=CCc1ccn[c]n1 + [H] (hydrogen atom),453.6

C=C=Cc1cccs1

bond,radicals formed,bond dissociation enthalpy (kJ/mol)
C-C,[CH]=C=C + [c]1cccs1,420.5
C-H,[CH]=C=Cc1cccs1 + [H] (hydrogen atom),344.3
C-H,C=C=[C]c1cccs1 + [H] (hydrogen atom),357.3
C-H,C=C=Cc1[c]ccs1 + [H] (hydrogen atom),484.1
C-H,C=C=Cc1c[c]cs1 + [H] (hydrogen atom),482.7
C-H,C=C=Cc1cc[c]s1 + [H] (hydrogen atom),492.1

C[SiH2]SC

bond,radicals formed,bond dissociation enthalpy (kJ/mol)
C-Si,[CH3] (methyl radical) + CS[SiH2],368.6
S-Si,C[SiH2] + C[S],361.9
C-S,C[SiH2][S] + [CH3] (methyl radical),305.9
C-H,[CH2][SiH2]SC + [H] (hydrogen atom),423.1
Si-H,C[SiH]SC + [H] (hydrogen atom),379.7
C-H,[CH2]S[SiH2]C + [H] (hydrogen atom),397.1

N#CC1CNCSC1

bond,radicals formed,bond dissociation enthalpy (kJ/mol)
C-C,[C]#N + [CH]1CNCSC1,496.6
C-H,N#C[C]1CNCSC1 + [H] (hydrogen atom),381.1
C-H,N#CC1[CH]NCSC1 + [H] (hydrogen atom),398.9
N-H,N#CC1C[N]CSC1 + [H] (hydrogen atom),405.2
C-H,N#CC1CN[CH]SC1 + [H] (hydrogen atom),389.8
C-H,N#CC1[CH]SCNC1 + [H] (hydrogen atom),407.2

O=[N+]([O-])CCCF

bond,radicals formed,bond dissociation enthalpy (kJ/mol)
C-C,[CH2][N+](=O)[O-] + [CH2]CF,382.1
C-C,[CH2]C[N+](=O)[O-] + [CH2]F,389.4
C-F,[CH2]CC[N+](=O)[O-] + [F] (fluorine atom),472.9
C-H,O=[N+]([O-])[CH]CCF + [H] (hydrogen atom),406.3
C-H,O=[N+]([O-])C[CH]CF + [H] (hydrogen atom),421.7
C-H,O=[N+]([O-])CC[CH]F + [H] (hydrogen atom),420.7
C-N,O=[N+][O-] + [CH2]CCF,258.7

CCN(C)C(=O)CCl

bond,radicals formed,bond dissociation enthalpy (kJ/mol)
C-C,[CH3] (methyl radical) + [CH2]N(C)C(=O)CCl,346.1
C-N,[CH2]C (ethyl radical) + C[N]C(=O)CCl,375.0
C-N,CC[N]C(=O)CCl + [CH3] (methyl radical),371.0
C-N,CC[N]C + O=[C]CCl,378.2
C-C,CCN(C)[C]=O + [CH2]Cl,339.8
C-Cl,[CH2]C(=O)N(C)CC + [Cl] (chlorine atom),329.2
C-H,[CH2]CN(C)C(=O)CCl + [H] (hydrogen atom),428.1
C-H,C[CH]N(C)C(=O)CCl + [H] (hydrogen atom),390.2
C-H,[CH2]N(CC)C(=O)CCl + [H] (hydrogen atom),387.0
C-H,CCN(C)C(=O)[CH]Cl + [H] (hydrogen atom),392.5

O=[N+]([O-])c1nccnn1

bond,radicals formed,bond dissociation enthalpy (kJ/mol)
C-H,O=[N+]([O-])c1n[c]cnn1 + [H] (hydrogen atom),451.0
C-H,O=[N+]([O-])c1nc[c]nn1 + [H] (hydrogen atom),464.7
C-N,O=[N+][O-] + [c]1nccnn1,260.7

Cc1cc(C=O)on1

bond,radicals formed,bond dissociation enthalpy (kJ/mol)
C-C,[CH3] (methyl radical) + O=Cc1c[c]no1,465.1
C-C,Cc1c[c]on1 + [CH]=O (formyl radical),426.5
C-H,[CH2]c1cc(C=O)on1 + [H] (hydrogen atom),392.7
C-H,Cc1[c]c(C=O)on1 + [H] (hydrogen atom),510.7
C-H,Cc1cc([C]=O)on1 + [H] (hydrogen atom),386.6